Reaction enthalpies from bond strengths (calculated, gas phase, 298.15 K, bond dissociation enthalpies in kJ/mol, from a machine-learned potential, ±2 kJ/mol):

NN1CCC([N+](=O)[O-])CC1=O + bromine, BrBr -> NBr + O=C1CC([N+](=O)[O-])CCN1Br; broken N-N in NN1CCC([N+](=O)[O-])CC1=O 322.3, Br-Br in bromine, BrBr 192.5; formed N-Br in NBr 217.8, N-Br in O=C1CC([N+](=O)[O-])CCN1Br 228.5; ΔH 514.8 - 446.3 = 68.5 kJ/mol

NN1CCC(c2ccccc2)CC1=O + chlorine, ClCl -> hydrogen chloride, Cl + NN1CCC(c2ccccc2Cl)CC1=O; broken H-C in NN1CCC(c2ccccc2)CC1=O 468.4, Cl-Cl in chlorine, ClCl 242.0; formed H-Cl in hydrogen chloride, Cl 431.1, C-Cl in NN1CCC(c2ccccc2Cl)CC1=O 404.5; ΔH 710.4 - 835.6 = -125.2 kJ/mol

O=C(O)C1CCN(O)C(=O)C1 + bromine, BrBr -> O=C(O)Br + O=C1CC(Br)CCN1O; broken C-C in O=C(O)C1CCN(O)C(=O)C1 379.5, Br-Br in bromine, BrBr 192.5; formed C-Br in O=C(O)Br 287.7, C-Br in O=C1CC(Br)CCN1O 294.4; ΔH 572.0 - 582.1 = -10.1 kJ/mol

O=C(O)C1CCN(S)C(=O)C1 + chloromethane, CCl -> COC(=O)C1CCN(S)C(=O)C1 + hydrogen chloride, Cl; broken O-H in O=C(O)C1CCN(S)C(=O)C1 462.0, C-Cl in chloromethane, CCl 349.7; formed O-C in COC(=O)C1CCN(S)C(=O)C1 371.5, H-Cl in hydrogen chloride, Cl 431.1; ΔH 811.7 - 802.6 = 9.1 kJ/mol